# Computed electron affinities of radicals (isolated molecules, 298.15 K, machine-learned potential, ±0.02 eV)

radical: anion; electron affinity (eV)
- C=CC([NH])CC1CCC1: C=CC([NH-])CC1CCC1; 1.087
- COc1cccc(C(=O)O[CH]C(N)=O)c1: COc1cccc(C(=O)O[CH-]C(N)=O)c1; 1.788
- CCC([O])CCl: CCC([O-])CCl; 2.421
- COc1cccc(C(=O)OCC([NH])=O)c1: COc1cccc(C(=O)OCC([NH-])=O)c1; 3.246